**Computed conformers of CC(C)/C=C\[C@@H]1C[C@@H]1C=O (gas phase, atoms numbered as in the SMILES, hydrogens last, from a machine-learned potential, ±0.4 kJ/mol)**

| conformer | shape | relative energy (kJ/mol) |
| --- | --- | --- |
| 1 | C1-C2-C4-C5 -124°; C4-C5-C6-C7 145°; C7-C8-C9-O10 155° | 0.00 |
| 2 | C1-C2-C4-C5 -122°; C4-C5-C6-C7 -52°; C7-C8-C9-O10 149° | 2.44 |
| 3 | C1-C2-C4-C5 -122°; C4-C5-C6-C7 -83°; C7-C8-C9-O10 -22° | 6.33 |
| 4 | C1-C2-C4-C5 -51°; C4-C5-C6-C7 -177°; C7-C8-C9-O10 151° | 11.18 |